Acidities, calculated (isolated molecules, 298.15 K, ±0.02 eV):

**CC(O)CCN**

ion formed: atom, deprotonation enthalpy (eV)
- CC([O-])CCN: O, 16.086

**CN=C(CB(O)O)C(F)F**

- CN=C(CB([O-])O)C(F)F: O, 15.255

**CCC1C(=O)NC1C(=O)O**

- CCC1C(=O)NC1C(=O)[O-]: O, 14.346
- CCC1C(=O)[N-]C1C(=O)O: N, 14.691
- CCC1C(=O)N[C-]1C(=O)O: C, 15.729
- CC[C-]1C(=O)NC1C(=O)O: C, 15.870

**CSC=NOC(=O)CCC(C)=O**

- CSC=NOC(=O)C[CH-]C(C)=O: C, 15.594
- CSC=NOC(=O)[CH-]CC(C)=O: C, 15.625
- [CH2-]C(=O)CCC(=O)ON=CSC: C, 15.764